## Computed conformers of C=C[C@@H](C=O)C[C@H](C=C)C=O (gas phase, atoms numbered as in the SMILES, hydrogens last, machine-learned potential, ±0.4 kJ/mol)

conformer	shape	energy above the lowest (kJ/mol)
1	C1-C2-C3-C4 116°; C2-C3-C4-O5 121°; C2-C3-C6-C7 69°; C3-C6-C7-C8 -172°; C6-C7-C8-C9 125°	0.0
2	C1-C2-C3-C4 22°; C2-C3-C4-O5 -126°; C2-C3-C6-C7 172°; C3-C6-C7-C8 -67°; C6-C7-C8-C9 120°	2.8
3	C1-C2-C3-C4 -122°; C2-C3-C4-O5 -1°; C2-C3-C6-C7 74°; C3-C6-C7-C8 -167°; C6-C7-C8-C9 130°	3.3
4	C1-C2-C3-C4 -106°; C2-C3-C4-O5 -98°; C2-C3-C6-C7 68°; C3-C6-C7-C8 -166°; C6-C7-C8-C9 130°	4.8
5	C1-C2-C3-C4 118°; C2-C3-C4-O5 -127°; C2-C3-C6-C7 176°; C3-C6-C7-C8 -64°; C6-C7-C8-C9 115°	5.8